# Computed reaction energies (isolated molecules, 298.15 K, machine-learned potential, ±0.03 eV)

| reaction | type | ΔH (eV) | ΔG (eV) |
| --- | --- | --- | --- |
| CN(C)C1C=CC(Cl)C=C1 + chlorine, ClCl = CN(C)C1C=CC(Cl)(Cl)C=C1 + hydrogen chloride, Cl | chlorination of a saturated carbon | -1.206 | -1.174 |
| CN(C)C1C=CC(Cl)C=C1 + hydrogen bromide, Br = CN(C)C1C=CC(Cl)C(Br)C1 | addition of hydrogen bromide to the C=C bond | -0.698 | -0.210 |
| CN(C)C1C=CC(Cl)C=C1 + hydrogen chloride, Cl = CN(C)C1C=CC(Cl)CC1Cl | addition of hydrogen chloride to the C=C bond | -0.592 | -0.108 |
| CN(C)C1C=CC(Cl)C=C1 + chlorine, ClCl = CN(C)C1(Cl)C=CC(Cl)C=C1 + hydrogen chloride, Cl | chlorination of a saturated carbon | -1.413 | -1.403 |
| C=C(C)C=CC([SiH3])C=O + bromine, BrBr = CC(Br)(C=CC([SiH3])C=O)CBr | addition of bromine to the C=C bond | -1.097 | -0.577 |
| C=C(C)C=CC([SiH3])C=O + hydrogen bromide, Br = CC(C)(Br)C=CC([SiH3])C=O | addition of hydrogen bromide to the C=C bond | -0.647 | -0.163 |
| C=C(C)C=CC([SiH3])C=O + hydrogen, [H][H] = CC(C)C=CC([SiH3])C=O | hydrogenation of the C=C bond | -1.059 | -0.698 |
| C=C(C)C=CC([SiH3])C=O + hydrogen, [H][H] = C=C(C)CCC([SiH3])C=O | hydrogenation of the C=C bond | -1.031 | -0.649 |